Bonds broken and formed (computed, gas phase, 298.15 K, bond dissociation enthalpies in kJ/mol, ±2 kJ/mol):

C#CCOC(=O)C(C)O + Br -> CC(O)Br + C#CCOC=O
Broken: C-C in C#CCOC(=O)C(C)O 378.5, Br-H in Br 364.7
Formed: C-Br in CC(O)Br 291.9, C-H in C#CCOC=O 416.2
ΔH = 743.2 - 708.1 = 35.1 kJ/mol